A relaxed molecule, calculated positions (Å). Atoms in the order of the SMILES, hydrogens last

C#C/C=C\C(=O)Cc1ccc(F)cc1

Double bonds: C3=C4, C5=O6
Triple bond: C1#C2
Aromatic bonds: C8:C9, C8:C14, C9:C10, C10:C11, C11:C13, C13:C14

23
C#C/C=C\C(=O)Cc1ccc(F)cc1
C 0.282 2.838 -2.098
C 0.989 2.471 -1.190
C 1.928 2.099 -0.187
C 1.696 1.570 1.027
C 0.406 1.232 1.684
O 0.400 1.109 2.894
C -0.841 0.955 0.875
C -0.767 -0.449 0.316
C -0.719 -1.539 1.187
C -0.642 -2.838 0.701
C -0.609 -3.029 -0.669
F -0.534 -4.283 -1.147
C -0.650 -1.975 -1.561
C -0.728 -0.681 -1.057
H -0.359 3.154 -2.884
H 2.960 2.306 -0.446
H 2.547 1.405 1.674
H -1.684 1.049 1.559
H -0.953 1.672 0.067
H -0.739 -1.367 2.255
H -0.607 -3.690 1.364
H -0.622 -2.170 -2.623
H -0.754 0.156 -1.740